Torsional profiles of C=C[C@@H]1C[C@@H]1c1cccs1 (calculated, gas phase, the rest relaxed at each angle, atoms numbered as in the SMILES, hydrogens last, ±0.4 kJ/mol)

C1-C2-C3-C4 angle (degrees),energy (kJ/mol)
-120,3.1
-60,9.9
0,5.1
60,13.1
120,11.9
180,6.0